**Geometry, calculated (gas phase, Å, at the energy minimum)**

**CC(=S)c1ccc(N)cc1, C8H9NS**

19
C8H9NS
H 3.79 0.58 0.87
H 2.20 -1.23 0.83
H -1.07 2.03 -0.90
C -2.57 -1.77 -0.01
C -0.80 0.03 -0.19
H -2.33 -2.00 1.03
C 0.16 -0.88 0.29
C 0.97 1.68 -0.38
N 3.25 1.13 0.22
C -0.35 1.32 -0.53
S -3.37 0.69 -0.85
C 1.48 -0.52 0.45
C -2.21 -0.35 -0.34
H -3.64 -1.93 -0.16
H -0.14 -1.88 0.56
C 1.91 0.77 0.12
H 1.29 2.68 -0.65
H 3.43 2.11 0.29
H -2.02 -2.47 -0.64

Rotational constants (GHz): 2.957, 0.638, 0.527

**CC(=S)c1ccco1, C6H6OS**

14
C6H6OS
H -2.44 -0.35 0.56
H 1.33 -2.71 -0.02
O 0.12 -1.06 0.24
H -2.73 1.22 1.35
C 1.29 0.44 -0.94
H 1.56 1.38 -1.39
C -0.91 1.11 0.24
H -1.54 0.07 2.00
H 2.89 -1.02 -1.50
S -0.95 2.68 -0.20
C 0.16 0.24 -0.18
C 1.97 -0.80 -0.99
C 1.22 -1.67 -0.26
C -1.98 0.48 1.09

Rotational constants (GHz): 3.814, 1.247, 0.945

**CC(C)(C)C(=S)CCC(=O)O, C8H14O2S**

25
C8H14O2S
C -1.68 -0.14 0.97
O 1.40 -1.72 1.74
H 1.48 1.48 -0.42
C -1.26 0.41 -0.40
H -2.01 0.31 -2.44
H -2.68 0.23 1.21
O 3.36 -2.38 0.88
H -2.36 -1.12 -1.48
H 0.91 0.79 1.08
H -1.00 0.17 1.76
H -1.71 -1.23 0.95
C 1.26 0.53 0.08
H 3.32 0.31 0.68
H -3.25 0.38 -1.18
C -1.24 1.95 -0.36
C 0.14 -0.12 -0.69
C 2.33 -1.52 1.01
C -2.28 -0.04 -1.44
H 2.92 -0.57 -0.79
H -2.26 2.31 -0.19
H 3.16 -3.13 1.45
H -0.61 2.33 0.44
H -0.89 2.36 -1.30
S 0.43 -1.32 -1.75
C 2.54 -0.28 0.19

Rotational constants (GHz): 1.604, 0.599, 0.552

**CC(C)(C)C(=S)CCN, C7H15NS**

24
C7H15NS
H 0.31 1.61 -0.42
C 0.25 2.15 1.64
H 0.10 3.21 1.41
H -0.35 1.92 2.53
N 1.68 1.93 1.83
H 0.03 -2.92 0.22
H -1.35 -0.96 -2.54
S -0.18 -0.86 2.10
C -1.31 -0.35 -1.64
H -2.31 -0.33 -1.21
H 2.06 2.61 2.47
H 1.10 -1.45 -2.23
H -1.04 0.66 -1.94
C 1.10 -0.91 -1.28
C -0.25 -0.16 0.63
H 1.43 0.11 -1.47
H -1.30 1.62 0.26
H -0.69 -2.94 -1.39
C -0.27 1.34 0.47
H 1.82 1.02 2.25
H 1.83 -1.39 -0.61
C -0.68 -2.43 -0.43
C -0.30 -0.97 -0.66
H -1.66 -2.51 0.02

Rotational constants (GHz): 1.926, 0.965, 0.814

**CC(C)(C)C(=S)COC(F)(F)F, C7H11F3OS**

23
C7H11F3OS
O 1.41 -1.28 -0.01
H -0.09 0.90 2.41
H -1.51 0.17 -1.61
C -1.50 2.09 0.38
C 1.82 -2.41 -0.60
H 0.94 -0.35 -1.80
C 1.44 -0.12 -0.85
H -1.56 2.55 -0.60
H -0.99 -1.19 -0.59
C -1.45 -0.20 -0.58
H -2.47 -0.32 -0.22
C 0.71 1.02 -0.18
S 1.48 2.45 -0.09
H -1.63 0.07 2.14
H -2.51 1.87 0.73
F 1.81 -3.38 0.30
H -0.11 -0.75 1.77
H 2.47 0.16 -1.04
C -0.71 0.78 0.33
F 3.06 -2.31 -1.10
C -0.62 0.21 1.75
H -1.04 2.80 1.07
F 1.03 -2.78 -1.61

Rotational constants (GHz): 1.323, 0.476, 0.409

**CC(C)(C)CC(=S)Br, C6H11BrS**

19
C6H11BrS
C 1.31 -0.77 -1.00
H -1.30 -1.05 -1.65
C -0.10 1.28 -0.87
C 0.11 -0.12 -0.31
H 0.56 -1.12 1.54
H 1.13 -0.84 -2.08
C -1.13 -0.97 -0.57
H 1.41 0.42 1.33
H -2.02 -0.53 -0.12
S -1.84 -0.16 2.76
H 0.77 1.92 -0.69
H 1.49 -1.78 -0.62
H -1.02 -1.98 -0.17
C 0.45 -0.09 1.20
H -0.26 1.22 -1.95
Br -0.23 2.43 2.39
H 2.21 -0.18 -0.84
C -0.57 0.56 2.09
H -0.97 1.76 -0.43

Rotational constants (GHz): 1.586, 0.776, 0.595